# Effects of one substituent (calculated, gas phase, 298.15 K, from a machine-learned potential, ±2 kJ/mol)

## Bond dissociation enthalpy

{"substituent": "dimethylamino", "molecule": "CN(C)c1ccc2cccc(CO)c2c1", "product": "CN(C)c1[c]c2c(CO)cccc2cc1 + [H]", "bond_dissociation_enthalpy_kj_per_mol": 469}
{"substituent": "H", "molecule": "OCc1cccc2ccccc12 (1-hydroxymethylnaphthalene)", "product": "OCc1cccc2ccc[c]c12 + [H]", "bond_dissociation_enthalpy_kj_per_mol": 471}
{"substituent": "methyl", "molecule": "Cc1ccc2cccc(CO)c2c1", "product": "Cc1[c]c2c(CO)cccc2cc1 + [H]", "bond_dissociation_enthalpy_kj_per_mol": 472}
{"substituent": "mercapto", "molecule": "OCc1cccc2ccc(S)cc12", "product": "OCc1cccc2ccc(S)[c]c12 + [H]", "bond_dissociation_enthalpy_kj_per_mol": 474}
{"substituent": "formyl", "molecule": "O=Cc1ccc2cccc(CO)c2c1", "product": "O=Cc1[c]c2c(CO)cccc2cc1 + [H]", "bond_dissociation_enthalpy_kj_per_mol": 475}
{"substituent": "ethynyl", "molecule": "C#Cc1ccc2cccc(CO)c2c1", "product": "C#Cc1[c]c2c(CO)cccc2cc1 + [H]", "bond_dissociation_enthalpy_kj_per_mol": 476}
{"substituent": "cyano", "molecule": "N#Cc1ccc2cccc(CO)c2c1", "product": "N#Cc1[c]c2c(CO)cccc2cc1 + [H]", "bond_dissociation_enthalpy_kj_per_mol": 477}
{"substituent": "nitro", "molecule": "O=[N+]([O-])c1ccc2cccc(CO)c2c1", "product": "O=[N+]([O-])c1[c]c2c(CO)cccc2cc1 + [H]", "bond_dissociation_enthalpy_kj_per_mol": 480}

{"substituent": "amino", "molecule": "NCS(=O)(=O)NCC(=O)O", "product": "NC[S](=O)=O + [NH]CC(=O)O", "bond_dissociation_enthalpy_kj_per_mol": 301}
{"substituent": "cyclopropyl", "molecule": "O=C(O)CNS(=O)(=O)CC1CC1", "product": "[NH]CC(=O)O + O=[S](=O)CC1CC1", "bond_dissociation_enthalpy_kj_per_mol": 309}
{"substituent": "hydroxymethyl", "molecule": "O=C(O)CNS(=O)(=O)CCO", "product": "[NH]CC(=O)O + O=[S](=O)CCO", "bond_dissociation_enthalpy_kj_per_mol": 313}
{"substituent": "phenyl", "molecule": "O=C(O)CNS(=O)(=O)Cc1ccccc1", "product": "[NH]CC(=O)O + O=[S](=O)Cc1ccccc1", "bond_dissociation_enthalpy_kj_per_mol": 315}
{"substituent": "carbamoyl", "molecule": "NC(=O)CS(=O)(=O)NCC(=O)O", "product": "NC(=O)C[S](=O)=O + [NH]CC(=O)O", "bond_dissociation_enthalpy_kj_per_mol": 317}
{"substituent": "mercapto", "molecule": "O=C(O)CNS(=O)(=O)CS", "product": "[NH]CC(=O)O + O=[S](=O)CS", "bond_dissociation_enthalpy_kj_per_mol": 317}
{"substituent": "chloro", "molecule": "O=C(O)CNS(=O)(=O)CCl", "product": "[NH]CC(=O)O + O=[S](=O)CCl", "bond_dissociation_enthalpy_kj_per_mol": 319}
{"substituent": "fluoro", "molecule": "O=C(O)CNS(=O)(=O)CF", "product": "[NH]CC(=O)O + O=[S](=O)CF", "bond_dissociation_enthalpy_kj_per_mol": 319}

## Proton affinity

{"substituent": "trifluoromethyl", "molecule": "NN1CCOC(C(F)(F)F)C1", "product": "NN1CC[OH+]C(C(F)(F)F)C1", "proton_affinity_kj_per_mol": 770}
{"substituent": "formyl", "molecule": "NN1CCOC(C=O)C1", "product": "NN1CC[OH+]C(C=O)C1", "proton_affinity_kj_per_mol": 812}
{"substituent": "ethynyl", "molecule": "C#CC1CN(N)CCO1", "product": "C#CC1CN(N)CC[OH+]1", "proton_affinity_kj_per_mol": 812}
{"substituent": "carboxy", "molecule": "NN1CCOC(C(=O)O)C1", "product": "NN1CC[OH+]C(C(=O)O)C1", "proton_affinity_kj_per_mol": 814}
{"substituent": "methyl", "molecule": "CC1CN(N)CCO1", "product": "CC1CN(N)CC[OH+]1", "proton_affinity_kj_per_mol": 826}
{"substituent": "hydroxy", "molecule": "NN1CCOC(O)C1", "product": "NN1CC[OH+]C(O)C1", "proton_affinity_kj_per_mol": 832}
{"substituent": "methoxycarbonyl", "molecule": "COC(=O)C1CN(N)CCO1", "product": "COC(=O)C1CN(N)CC[OH+]1", "proton_affinity_kj_per_mol": 839}
{"substituent": "hydroxymethyl", "molecule": "NN1CCOC(CO)C1", "product": "NN1CC[OH+]C(CO)C1", "proton_affinity_kj_per_mol": 843}